Effects of one substituent (computed, isolated molecules, 298.15 K, machine-learned potential, ±0.6 kcal/mol)

**Bond dissociation enthalpy**

substituent: molecule; product; bond dissociation enthalpy (kcal/mol)
- chloro: O=C(CCc1ccccc1)Nc1cccc(Cl)c1; O=C(CCc1ccccc1)Nc1cc[c]c(Cl)c1 + [H]; 115.1
- H: O=C(CCc1ccccc1)Nc1ccccc1; O=C(CCc1ccccc1)Nc1cc[c]cc1 + [H]; 113.3
- methyl: Cc1cccc(NC(=O)CCc2ccccc2)c1; Cc1[c]ccc(NC(=O)CCc2ccccc2)c1 + [H]; 113.2
- hydroxy: O=C(CCc1ccccc1)Nc1cccc(O)c1; O=C(CCc1ccccc1)Nc1cc[c]c(O)c1 + [H]; 114.6
- fluoro: O=C(CCc1ccccc1)Nc1cccc(F)c1; O=C(CCc1ccccc1)Nc1cc[c]c(F)c1 + [H]; 115.8
- amino: Nc1cccc(NC(=O)CCc2ccccc2)c1; Nc1[c]ccc(NC(=O)CCc2ccccc2)c1 + [H]; 113.9
- bromo: O=C(CCc1ccccc1)Nc1cccc(Br)c1; O=C(CCc1ccccc1)Nc1cc[c]c(Br)c1 + [H]; 114.7
- mercapto: O=C(CCc1ccccc1)Nc1cccc(S)c1; O=C(CCc1ccccc1)Nc1cc[c]c(S)c1 + [H]; 113.5

**Deprotonation enthalpy**

substituent: molecule; product; deprotonation enthalpy (kcal/mol)
- methylsulfonyl: CS(=O)(=O)COc1cccc([N+](=O)[O-])c1; CS(=O)(=O)[CH-]Oc1cccc([N+](=O)[O-])c1; 350.5
- acetyl: CC(=O)COc1cccc([N+](=O)[O-])c1; CC(=O)[CH-]Oc1cccc([N+](=O)[O-])c1; 348.1
- nitro: O=[N+]([O-])COc1cccc([N+](=O)[O-])c1; O=[N+]([O-])[CH-]Oc1cccc([N+](=O)[O-])c1; 340.7
- carbamoyl: NC(=O)COc1cccc([N+](=O)[O-])c1; NC(=O)[CH-]Oc1cccc([N+](=O)[O-])c1; 359.5
- methoxycarbonyl: COC(=O)COc1cccc([N+](=O)[O-])c1; COC(=O)[CH-]Oc1cccc([N+](=O)[O-])c1; 354.5
- formyl: O=CCOc1cccc([N+](=O)[O-])c1; O=C[CH-]Oc1cccc([N+](=O)[O-])c1; 344.5
- carboxy: O=C(O)COc1cccc([N+](=O)[O-])c1; O=C(O)[CH-]Oc1cccc([N+](=O)[O-])c1; 351.2
- cyano: N#CCOc1cccc([N+](=O)[O-])c1; N#C[CH-]Oc1cccc([N+](=O)[O-])c1; 353.9

**Proton affinity**

substituent: molecule; product; proton affinity (kcal/mol)
- hydroxymethyl: OCC(=S)COC(F)(F)F; OCC(=[SH+])COC(F)(F)F; 196.1
- carbamoyl: NC(=O)C(=S)COC(F)(F)F; NC(=O)C(=[SH+])COC(F)(F)F; 184.9
- ethynyl: C#CC(=S)COC(F)(F)F; C#CC(=[SH+])COC(F)(F)F; 193.9
- methoxy: COC(=S)COC(F)(F)F; COC(=[SH+])COC(F)(F)F; 197.5
- fluoromethyl: FCC(=S)COC(F)(F)F; FCC(=[SH+])COC(F)(F)F; 189.0
- tert-butyl: CC(C)(C)C(=S)COC(F)(F)F; CC(C)(C)C(=[SH+])COC(F)(F)F; 203.3
- allyl: C=CCC(=S)COC(F)(F)F; C=CCC(=[SH+])COC(F)(F)F; 197.3
- methoxymethyl: COCC(=S)COC(F)(F)F; COCC(=[SH+])COC(F)(F)F; 198.9
- H: FC(F)(F)OCC=S; FC(F)(F)OCC=[SH+]; 188.8
- 2-hydroxyethyl: OCCC(=S)COC(F)(F)F; OCCC(=[SH+])COC(F)(F)F; 200.9